Electron affinities of radicals, calculated (gas phase, 298.15 K, ±1.9 kJ/mol):

radical: anion; electron affinity (kJ/mol)
[NH]C1CCCCNC1: [NH-]C1CCCCNC1; 87
NC1CCCC[N]C1: NC1CCCC[N-]C1; 91
[NH]C1CCCNCCC1: [NH-]C1CCCNCCC1; 79
NC1CCC[N]CCC1: NC1CCC[N-]CCC1; 82
[NH]C1CCCOC1: [NH-]C1CCCOC1; 100
[NH]C1CCCSCC1: [NH-]C1CCCSCC1; 108
[NH]C1CCN1CCO: [NH-]C1CCN1CCO; 185
NC1CCN1CC[O]: NC1CCN1CC[O-]; 222
[NH]C1CCNCNC1: [NH-]C1CCNCNC1; 127
NC1CC[N]CNC1: NC1CC[N-]CNC1; 111
NC1CCNC[N]C1: NC1CCNC[N-]C1; 114
[NH]C1CCOCN1: [NH-]C1CCOCN1; 123
NC1CCOC[N]1: NC1CCOC[N-]1; 140
[NH]C1CCSC1: [NH-]C1CCSC1; 117
[NH]C1CCSCC1: [NH-]C1CCSCC1; 101
[NH]C1CCSCCCN1: [NH-]C1CCSCCCN1; 112
NC1CCSCCC[N]1: NC1CCSCCC[N-]1; 112